## Computed tautomers (isolated molecules, 298.15 K, ±0.5 kcal/mol)

tautomer A	tautomer B	ΔH (A to B) (kcal/mol)	ΔG (A to B) (kcal/mol)	B at equilibrium (%)
COC(O)=C1CCCC(C)O1	COC(=O)C1CCCC(C)O1	-23.3	-23.0	>99
COC(O)=C1CCCC(C2CC2)O1	COC(=O)C1CCCC(C2CC2)O1	-27.0	-26.3	>99
COC(O)=C1CCCC(C=O)O1	COC(=O)C1CCCC(C=O)O1	-24.1	-24.6	>99
COC(O)=C1CCCC(=CO)O1	COC(=O)C1CCCC(C=O)O1	-31.5	-31.0	>99
COC(=O)C1CCCC(=CO)O1	COC(=O)C1CCCC(C=O)O1	-5.3	-5.5	>99
COC(O)=C1CCCC(N)O1	COC(=O)C1CCCC(N)O1	-23.3	-23.1	>99